Calculated effects of one substituent (gas phase, 298.15 K, machine-learned potential, ±0.02 eV):

Bond dissociation enthalpy

substituent	molecule	product	bond dissociation enthalpy (eV)
H	NCCCCl	N[CH]CCCl + [H]	3.990
cyano	N#CC(CN)CCl	N#CC([CH]N)CCl + [H]	4.031
carboxy	NCC(CCl)C(=O)O	N[CH]C(CCl)C(=O)O + [H]	4.080
carboxymethyl	NCC(CCl)CC(=O)O	N[CH]C(CCl)CC(=O)O + [H]	4.010
4-(trifluoromethyl)phenyl	NCC(CCl)c1ccc(C(F)(F)F)cc1	N[CH]C(CCl)c1ccc(C(F)(F)F)cc1 + [H]	3.963

substituent	molecule	product	bond dissociation enthalpy (eV)
carbamoyl	COC1CN(C(N)=O)CCO1	COC1CN(C(N)=O)[CH]CO1 + [H]	4.033
formyl	COC1CN(C=O)CCO1	COC1CN(C=O)[CH]CO1 + [H]	4.146
ethyl	CCN1CCOC(OC)C1	CCN1[CH]COC(OC)C1 + [H]	4.037
dimethylamino	COC1CN(N(C)C)CCO1	COC1CN(N(C)C)[CH]CO1 + [H]	4.039
methyl	COC1CN(C)CCO1	COC1CN(C)[CH]CO1 + [H]	4.040

Deprotonation enthalpy

substituent	molecule	product	deprotonation enthalpy (eV)
formyl	CN(C)CSCC=O	CN(C)CS[CH-]C=O	15.367
nitro	CN(C)CSC[N+](=O)[O-]	CN(C)CS[CH-][N+](=O)[O-]	14.992
methylsulfonyl	CN(C)CSCS(C)(=O)=O	CN(C)CS[CH-]S(C)(=O)=O	15.383
cyano	CN(C)CSCC#N	CN(C)CS[CH-]C#N	15.487
carboxy	CN(C)CSCC(=O)O	CN(C)CS[CH-]C(=O)O	15.440